Distorted molecules: calculated forces (kJ/mol/nm, ±9) and positions (nm); atoms in the order of the SMILES, hydrogens last

CCN[C@@H](C)C(=O)O

Energy above the relaxed shape: 204.5 kJ/mol

atom Fx Fy Fz x y z
C1 -117 4151 3072 0.2294 -0.1456 0.0144
C2 728 1717 -2758 0.0885 -0.1106 0.0551
N3 1183 -219 2533 0.0409 0.0167 -0.0129
C4 3327 2848 -5131 -0.0997 0.0493 0.0356
C5 -6671 -2859 -5392 -0.1098 0.2045 0.0242
C6 2509 -457 -1274 -0.1902 -0.0094 -0.0717
O7 -3203 -364 402 -0.3033 -0.0260 -0.0509
O8 744 679 1620 -0.1359 -0.0453 -0.1960
H9 536 -136 -3444 0.2374 -0.1507 -0.0854
H10 841 -2471 1141 0.2588 -0.2317 0.0597
H11 -1063 -1501 -1045 0.2987 -0.0608 0.0582
H12 -1393 -2496 -491 0.0171 -0.1728 0.0165
H13 -449 309 2594 0.0841 -0.1072 0.1572
H14 -949 201 -524 0.1105 0.0833 0.0254
H15 -805 -1533 3321 -0.1246 0.0197 0.1277
H16 2741 2604 3359 -0.0644 0.2629 0.0875
H17 60 -140 1861 -0.0904 0.2301 -0.0870
H18 3119 -430 -65 -0.2328 0.2282 0.0334
H19 -1139 93 220 -0.0371 -0.0328 -0.1889

C=C[C@@H](OC/C=C\OC(C)=O)OC(F)(F)F

Energy above the relaxed shape: 941.2 kJ/mol

atom Fx Fy Fz x y z
C1 6134 2010 7017 -0.0155 0.3754 -0.2076
C2 -1412 295 -5084 0.0481 0.3123 -0.0968
C3 3595 -4496 3581 0.0237 0.1681 -0.0995
O4 234 6907 -2 -0.0257 0.0828 -0.1998
C5 -8225 -4175 -2612 -0.0791 -0.0229 -0.1501
C6 -79 502 1160 -0.1910 -0.0262 -0.0457
C7 829 4256 -6675 -0.1936 -0.1127 0.0687
O8 593 1348 -1141 -0.0928 -0.2011 0.0798
C9 5293 -5659 -5295 -0.0682 -0.2360 0.2053
C10 3620 2777 804 0.0268 -0.3526 0.2172
O11 -8522 2748 8816 -0.1463 -0.2392 0.2833
O12 546 2102 5782 0.1770 0.0979 -0.1261
C13 -4983 629 -4245 0.2326 0.0671 0.0212
F14 4984 131 267 0.3305 -0.0059 0.0014
F15 -767 1903 2281 0.1428 -0.0336 0.0538
F16 -384 -3620 -2231 0.2464 0.1802 0.1111
H17 -687 523 -1143 0.0133 0.4785 -0.2074
H18 -3985 -2333 -3048 -0.0841 0.3216 -0.2488
H19 -1039 78 -106 0.1405 0.3431 -0.0448
H20 301 731 -3560 -0.0033 0.1297 0.0205
H21 936 1255 2040 -0.1325 -0.0774 -0.2487
H22 5134 -4073 1586 -0.0341 -0.1011 -0.1173
H23 67 -1108 1301 -0.2646 0.0543 -0.0740
H24 -1578 -620 2380 -0.2676 -0.0846 0.1327
H25 -611 -1502 1725 0.1237 -0.2997 0.1751
H26 774 741 -3289 0.0174 -0.3920 0.3320
H27 -770 -1351 -312 0.0116 -0.4138 0.1326

CCCC(=O)SCCO

Energy above the relaxed shape: 75.9 kJ/mol

atom Fx Fy Fz x y z
C1 17 -24 20 0.1477 -0.1690 0.0957
C2 -15 0 6 0.0016 -0.1986 0.1259
C3 1 -7 -19 -0.0885 -0.1886 0.0021
C4 -65 35 119 -0.0748 -0.0543 -0.0650
O5 134 86 -36 -0.0108 -0.0364 -0.1663
S6 4 -68 -1 -0.1576 0.0764 0.0217
C7 177 -249 -59 -0.1101 0.2163 -0.0815
C8 -787 1829 1145 0.0239 0.2772 -0.0442
O9 -37 -4827 -4670 0.1338 0.1970 -0.0340
H10 2 12 -1 0.1615 -0.0656 0.0643
H11 -2 0 -5 0.1850 -0.2337 0.0162
H12 -3 6 -10 0.2091 -0.1854 0.1841
H13 -2 6 -2 -0.0349 -0.1299 0.2024
H14 1 13 -5 -0.0090 -0.2994 0.1663
H15 4 -3 -3 -0.0600 -0.2636 -0.0717
H16 -3 2 -6 -0.1926 -0.2045 0.0305
H17 84 11 11 -0.1892 0.2905 -0.0706
H18 -22 -22 -26 -0.1097 0.1812 -0.1847
H19 -659 565 24 0.0207 0.3158 0.0576
H20 -115 49 -116 0.0423 0.3615 -0.1118
H21 1288 2583 3633 0.1151 0.1248 -0.1223

CC/C=C\C(=O)OO

Energy above the relaxed shape: 229.5 kJ/mol

atom Fx Fy Fz x y z
C1 -54 -53 37 0.0967 -0.2051 0.0388
C2 3094 381 2444 0.1108 -0.0862 -0.0564
C3 -719 -8632 -8346 -0.0110 -0.0302 -0.0908
C4 -3458 5522 2826 -0.1035 0.0502 -0.0783
C5 -945 1148 466 -0.0749 0.1449 0.0301
O6 43 -96 -83 0.0162 0.1450 0.1099
O7 100 107 162 -0.1708 0.2401 0.0327
O8 -55 101 35 -0.1459 0.3331 0.1390
H9 -32 62 -44 0.0516 -0.2907 -0.0114
H10 11 -6 30 0.0339 -0.1784 0.1235
H11 -18 45 -49 0.1942 -0.2354 0.0766
H12 1154 -245 527 0.1540 -0.0019 -0.0035
H13 -468 189 -206 0.1776 -0.1132 -0.1382
H14 1111 1873 2431 -0.0573 -0.1133 -0.1950
H15 238 -400 -228 -0.1976 0.0652 -0.1289
H16 -1 5 1 -0.0635 0.2948 0.1759

CC(=O)CC(=C=O)CCC(=O)O

Energy above the relaxed shape: 34.9 kJ/mol

atom Fx Fy Fz x y z
C1 -879 566 820 0.0263 -0.2528 0.1192
C2 -1486 341 -1003 0.0521 -0.1481 0.0166
O3 1052 323 110 0.1562 -0.0906 0.0038
C4 -156 308 2187 -0.0688 -0.1138 -0.0788
C5 1014 -263 -2943 -0.0571 0.0141 -0.1535
C6 -1211 25 5056 -0.0196 0.0076 -0.2840
O7 819 -150 -3276 0.0134 -0.0014 -0.3919
C8 -866 580 497 -0.0723 0.1513 -0.0973
C9 -835 1419 -75 0.0373 0.1945 -0.0002
C10 1194 867 7 0.0262 0.1370 0.1361
O11 -1368 -1150 612 -0.0610 0.0667 0.1746
O12 -86 -82 -297 0.1273 0.1762 0.2175
H13 620 -73 -609 -0.0419 -0.2121 0.1983
H14 265 -240 102 0.1183 -0.2845 0.1648
H15 -8 -532 -213 -0.0301 -0.3335 0.0759
H16 418 -372 -454 -0.1563 -0.1019 -0.0101
H17 -173 -276 -463 -0.0850 -0.2011 -0.1393
H18 69 -767 747 -0.0799 0.2276 -0.1797
H19 418 194 -447 -0.1679 0.1531 -0.0401
H20 98 -502 69 0.0306 0.3048 0.0114
H21 1098 -292 -454 0.1340 0.1748 -0.0372
H22 4 76 26 0.1134 0.1288 0.3005

OC[C@@H](O)[C@@H](O)CCl

Energy above the relaxed shape: 24.6 kJ/mol

atom Fx Fy Fz x y z
O1 239 -187 2368 -0.0120 -0.1424 0.2372
C2 -1952 -884 -2124 -0.0134 -0.1411 0.1012
C3 -414 2115 533 -0.0056 0.0008 0.0594
O4 -162 -194 -100 0.1101 0.0625 0.1173
C5 -481 527 105 0.0066 0.0222 -0.0901
O6 -1354 -428 -1138 -0.1045 -0.0372 -0.1475
C7 581 -72 681 0.0144 0.1702 -0.1262
Cl8 34 30 -109 0.0232 0.1875 -0.3032
H9 -21 273 -372 -0.0075 -0.2310 0.2747
H10 730 449 316 -0.1082 -0.1862 0.0598
H11 961 -568 -157 0.0666 -0.1939 0.0549
H12 723 -604 -348 -0.0973 0.0563 0.0961
H13 -26 21 -69 0.1138 0.0321 0.2086
H14 1160 -206 -251 0.0929 -0.0292 -0.1247
H15 260 -91 943 -0.1098 -0.0158 -0.2431
H16 -412 -21 -265 0.1056 0.2129 -0.0821
H17 131 -160 -13 -0.0741 0.2249 -0.0930

CC(=O)O/C=C\C(=O)COC(C)=O

Energy above the relaxed shape: 44.3 kJ/mol

atom Fx Fy Fz x y z
C1 -378 -1179 723 0.2657 0.0892 -0.2574
C2 2828 -2344 1433 0.1337 0.1623 -0.2633
O3 -1426 2182 -1495 0.1142 0.2519 -0.3346
O4 337 -26 -319 0.0498 0.1086 -0.1692
C5 -2253 666 327 -0.0701 0.1673 -0.1625
C6 1359 -1563 972 -0.1676 0.1254 -0.0794
C7 -81 456 -178 -0.1605 0.0117 0.0230
O8 1282 169 -860 -0.2584 -0.0134 0.0926
C9 -2206 -23 -653 -0.0252 -0.0680 0.0366
O10 483 188 1041 -0.0440 -0.1702 0.1313
C11 5 2032 667 -0.0413 -0.1260 0.2602
C12 308 -1062 -2166 -0.0797 -0.2330 0.3578
O13 -195 -2094 -789 -0.0176 -0.0089 0.2912
H14 -249 261 26 0.3070 0.0846 -0.1564
H15 308 532 -596 0.3391 0.1306 -0.3219
H16 -136 223 -88 0.2520 -0.0164 -0.2838
H17 265 -388 283 -0.0880 0.2515 -0.2304
H18 -824 699 -298 -0.2606 0.1741 -0.0728
H19 224 218 15 -0.0087 -0.1201 -0.0577
H20 604 163 257 0.0519 0.0024 0.0594
H21 199 471 1169 -0.0577 -0.2076 0.4569
H22 -294 32 233 -0.1849 -0.2520 0.3408
H23 -162 384 296 -0.0286 -0.3264 0.3278

Nc1ccc([C@@H](C=O)CS)cc1

Energy above the relaxed shape: 105.0 kJ/mol

atom Fx Fy Fz x y z
N1 39 45 -76 0.3022 0.2177 0.1538
C2 -263 -282 1058 0.1950 0.1407 0.1090
C3 1126 728 277 0.1115 0.0752 0.1996
C4 1465 206 8930 0.0014 0.0034 0.1548
C5 -2985 -829 -13633 -0.0251 -0.0041 0.0353
C6 701 417 1316 -0.1469 -0.0857 -0.0305
C7 333 147 225 -0.2350 0.0074 -0.1107
O8 -6 -55 16 -0.2511 0.0001 -0.2302
C9 191 185 133 -0.1034 -0.2076 -0.1109
S10 14 23 19 -0.2382 -0.3222 -0.1505
C11 344 -25 2447 0.0546 0.0615 -0.0711
C12 -510 -239 -967 0.1649 0.1332 -0.0272
H13 7 -15 10 0.3753 0.2310 0.0859
H14 -13 8 -24 0.3392 0.1900 0.2432
H15 33 22 -34 0.1328 0.0808 0.3056
H16 37 11 216 -0.0616 -0.0471 0.2266
H17 -243 -127 -69 -0.2051 -0.1181 0.0562
H18 -36 -14 -7 -0.2823 0.0882 -0.0523
H19 -5 -16 -19 -0.0323 -0.2657 -0.0524
H20 5 -21 -17 -0.0541 -0.1770 -0.2029
H21 -3 6 -12 -0.2990 -0.2427 -0.2390
H22 -276 -210 209 0.0330 0.0576 -0.1772
H23 46 34 5 0.2279 0.1844 -0.0987